Bond strengths of CC#CC=C=CB(O)O (computed, isolated molecules, 298.15 K, from a machine-learned potential, ±2 kJ/mol)

| bond | radicals formed | bond dissociation enthalpy (kJ/mol) |
| --- | --- | --- |
| B-O | CC#CC=C=C[B]O + hydroxyl radical ([OH]) | 628 |
| C-C | methyl radical ([CH3]) + [C]#CC=C=CB(O)O | 515 |
| O-H | CC#CC=C=CB([O])O + hydrogen atom ([H]) | 487 |
| C-C | [C]#CC + [CH]=C=CB(O)O | 478 |
| C-B | [CH]=C=CC#CC + O[B]O | 389 |
| C-H | [CH2]C#CC=C=CB(O)O + hydrogen atom ([H]) | 369 |
| C-H | CC#C[C]=C=CB(O)O + hydrogen atom ([H]) | 340 |
| C-H | CC#CC=C=[C]B(O)O + hydrogen atom ([H]) | 338 |